Calculated positions (Å), a relaxed molecule. Atoms in no particular order

atom x y z
C1 3.239 -1.545 1.103
H2 4.573 0.101 1.693
C3 1.177 -0.219 0.671
H4 -3.277 -0.682 -3.110
O5 0.639 0.707 -0.141
C6 -0.801 2.595 -0.303
C7 -2.384 -0.577 0.645
H8 2.721 -2.389 1.541
H9 1.057 2.784 -1.275
H10 -2.112 -0.557 1.692
C11 -3.359 -1.457 0.187
H12 -1.556 0.893 -2.290
C13 -1.733 0.273 -0.244
H14 3.064 0.080 -0.282
H15 4.600 -1.345 2.825
C16 4.331 -0.942 1.859
O17 0.685 -0.581 1.709
O18 4.597 -1.805 0.747
H19 -0.082 4.239 -1.387
H20 -4.438 -2.181 -1.520
C21 -3.028 -0.653 -2.059
C22 0.110 3.238 -1.029
H23 -0.690 1.242 1.338
H24 -3.862 -2.113 0.884
H25 2.207 -1.370 -0.763
H26 -1.748 3.066 -0.072
C27 -2.060 0.230 -1.599
C28 2.464 -0.748 0.097
C29 -0.657 1.211 0.249
C30 -3.681 -1.497 -1.164

Bonds of each atom but hydrogen, with their lengths:
C1: H8 1.083, C16 1.459, O18 1.428, C28 1.499
C3: O5 1.344, O17 1.204, C28 1.505
O5: C3 1.344, C29 1.444
C6: C22 1.331, H26 1.083, C29 1.497
C7: H10 1.082, C11 1.391, C13 1.392
C11: C7 1.391, H24 1.081, C30 1.389
C13: C7 1.392, C27 1.395, C29 1.510
C16: C1 1.459, H2 1.083, H15 1.081, O18 1.433
O17: C3 1.204
O18: C1 1.428, C16 1.433
C21: H4 1.080, C27 1.389, C30 1.393
C22: C6 1.331, H9 1.079, H19 1.080
C27: H12 1.082, C13 1.395, C21 1.389
C28: C1 1.499, C3 1.505, H14 1.091, H25 1.092
C29: O5 1.444, C6 1.497, C13 1.510, H23 1.090
C30: C11 1.389, H20 1.081, C21 1.393

Double bonds: C3=O17, C6=C22
Aromatic bonds: C7:C11, C7:C13, C11:C30, C13:C27, C21:C27, C21:C30

SMILES: C=C[C@H](OC(=O)C[C@@H]1CO1)c1ccccc1

Atoms in the order of the SMILES: C22, C6, C29, O5, C3, O17, C28, C1, C16, O18, C13, C7, C11, C30, C21, C27